Calculated bond dissociation enthalpy by substituent (gas phase, 298.15 K, machine-learned potential, ±0.02 eV)

| substituent | molecule | product | bond dissociation enthalpy (eV) |
| --- | --- | --- | --- |
| ethyl | CCCC(CO)CC(C)=O | [CH2]C(CCC)CC(C)=O + [OH] | 4.133 |
| formyl | CC(=O)CC(CO)CC=O | [CH2]C(CC=O)CC(C)=O + [OH] | 4.142 |
| acetyl | CC(=O)CC(CO)CC(C)=O | [CH2]C(CC(C)=O)CC(C)=O + [OH] | 4.154 |
| H | CC(=O)CC(C)CO | [CH2]C(C)CC(C)=O + [OH] | 4.158 |
| aminomethyl | CC(=O)CC(CO)CCN | [CH2]C(CCN)CC(C)=O + [OH] | 4.196 |
| trifluoromethyl | CC(=O)CC(CO)CC(F)(F)F | [CH2]C(CC(C)=O)CC(F)(F)F + [OH] | 4.197 |
| hydroxy | CC(=O)CC(CO)CO | [CH2]C(CO)CC(C)=O + [OH] | 4.210 |

| substituent | molecule | product | bond dissociation enthalpy (eV) |
| --- | --- | --- | --- |
| amino | NCC(N)=O | N[CH]C(N)=O + [H] | 3.588 |
| 4-cyanophenyl | N#Cc1ccc(CC(N)=O)cc1 | N#Cc1ccc([CH]C(N)=O)cc1 + [H] | 3.679 |
| 4-methoxyphenyl | COc1ccc(CC(N)=O)cc1 | COc1ccc([CH]C(N)=O)cc1 + [H] | 3.681 |
| mercapto | NC(=O)CS | NC(=O)[CH]S + [H] | 3.717 |
| 4-methylphenyl | Cc1ccc(CC(N)=O)cc1 | Cc1ccc([CH]C(N)=O)cc1 + [H] | 3.722 |
| isopropenyl | C=C(C)CC(N)=O | C=C(C)[CH]C(N)=O + [H] | 3.820 |
| methylthio | CSCC(N)=O | CS[CH]C(N)=O + [H] | 3.858 |
| dimethylamino | CN(C)CC(N)=O | CN(C)[CH]C(N)=O + [H] | 3.861 |
| methoxy | COCC(N)=O | CO[CH]C(N)=O + [H] | 3.864 |
| formyl | NC(=O)CC=O | NC(=O)[CH]C=O + [H] | 3.908 |
| acetyl | CC(=O)CC(N)=O | CC(=O)[CH]C(N)=O + [H] | 3.952 |
| carboxy | NC(=O)CC(=O)O | NC(=O)[CH]C(=O)O + [H] | 4.034 |
| dimethylphosphino | CP(C)CC(N)=O | CP(C)[CH]C(N)=O + [H] | 4.041 |
| methyl | CCC(N)=O | C[CH]C(N)=O + [H] | 4.061 |
| trifluoromethoxy | NC(=O)COC(F)(F)F | NC(=O)[CH]OC(F)(F)F + [H] | 4.087 |
| carboxymethyl | NC(=O)CCC(=O)O | NC(=O)[CH]CC(=O)O + [H] | 4.105 |
| isopropyl | CC(C)CC(N)=O | CC(C)[CH]C(N)=O + [H] | 4.109 |
| silyl | NC(=O)C[SiH3] | NC(=O)[CH][SiH3] + [H] | 4.145 |
| aminomethyl | NCCC(N)=O | NC[CH]C(N)=O + [H] | 4.163 |
| hydroxymethyl | NC(=O)CCO | NC(=O)[CH]CO + [H] | 4.181 |
| methoxymethyl | COCCC(N)=O | COC[CH]C(N)=O + [H] | 4.211 |
| methylsulfinyl | CS(=O)CC(N)=O | CS(=O)[CH]C(N)=O + [H] | 4.217 |
| H | acetamide, CC(N)=O | [CH2]C(N)=O + [H] | 4.272 |

| substituent | molecule | product | bond dissociation enthalpy (eV) |
| --- | --- | --- | --- |
| aminomethyl | NCCNC(=O)c1cccc(F)c1 | NCCNC(=O)c1c[c]cc(F)c1 + [H] | 4.902 |
| cyclopropyl | O=C(NCC1CC1)c1cccc(F)c1 | O=C(NCC1CC1)c1c[c]cc(F)c1 + [H] | 4.905 |
| tert-butyl | CC(C)(C)CNC(=O)c1cccc(F)c1 | CC(C)(C)CNC(=O)c1c[c]cc(F)c1 + [H] | 4.905 |
| isopropyl | CC(C)CNC(=O)c1cccc(F)c1 | CC(C)CNC(=O)c1c[c]cc(F)c1 + [H] | 4.905 |
| ethyl | CCCNC(=O)c1cccc(F)c1 | CCCNC(=O)c1c[c]cc(F)c1 + [H] | 4.905 |
| benzyl | O=C(NCCc1ccccc1)c1cccc(F)c1 | O=C(NCCc1ccccc1)c1c[c]cc(F)c1 + [H] | 4.906 |
| methyl | CCNC(=O)c1cccc(F)c1 | CCNC(=O)c1c[c]cc(F)c1 + [H] | 4.906 |
| amino | NCNC(=O)c1cccc(F)c1 | NCNC(=O)c1c[c]cc(F)c1 + [H] | 4.906 |
| dimethylamino | CN(C)CNC(=O)c1cccc(F)c1 | CN(C)CNC(=O)c1c[c]cc(F)c1 + [H] | 4.906 |
| phenyl | O=C(NCc1ccccc1)c1cccc(F)c1 | O=C(NCc1ccccc1)c1c[c]cc(F)c1 + [H] | 4.907 |
| vinyl | C=CCNC(=O)c1cccc(F)c1 | C=CCNC(=O)c1c[c]cc(F)c1 + [H] | 4.907 |
| H | CNC(=O)c1cccc(F)c1 | CNC(=O)c1c[c]cc(F)c1 + [H] | 4.907 |
| methylthio | CSCNC(=O)c1cccc(F)c1 | CSCNC(=O)c1c[c]cc(F)c1 + [H] | 4.908 |
| methoxy | COCNC(=O)c1cccc(F)c1 | COCNC(=O)c1c[c]cc(F)c1 + [H] | 4.909 |
| acetyl | CC(=O)CNC(=O)c1cccc(F)c1 | CC(=O)CNC(=O)c1c[c]cc(F)c1 + [H] | 4.910 |
| methoxycarbonyl | COC(=O)CNC(=O)c1cccc(F)c1 | COC(=O)CNC(=O)c1c[c]cc(F)c1 + [H] | 4.911 |
| ethynyl | C#CCNC(=O)c1cccc(F)c1 | C#CCNC(=O)c1c[c]cc(F)c1 + [H] | 4.911 |
| carboxy | O=C(O)CNC(=O)c1cccc(F)c1 | O=C(O)CNC(=O)c1c[c]cc(F)c1 + [H] | 4.911 |
| acetamido | CC(=O)NCNC(=O)c1cccc(F)c1 | CC(=O)NCNC(=O)c1c[c]cc(F)c1 + [H] | 4.912 |
| formyl | O=CCNC(=O)c1cccc(F)c1 | O=CCNC(=O)c1c[c]cc(F)c1 + [H] | 4.912 |
| mercapto | O=C(NCS)c1cccc(F)c1 | O=C(NCS)c1c[c]cc(F)c1 + [H] | 4.913 |
| hydroxymethyl | O=C(NCCO)c1cccc(F)c1 | O=C(NCCO)c1c[c]cc(F)c1 + [H] | 4.913 |
| hydroxy | O=C(NCO)c1cccc(F)c1 | O=C(NCO)c1c[c]cc(F)c1 + [H] | 4.914 |
| acetoxy | CC(=O)OCNC(=O)c1cccc(F)c1 | CC(=O)OCNC(=O)c1c[c]cc(F)c1 + [H] | 4.914 |
| carbamoyl | NC(=O)CNC(=O)c1cccc(F)c1 | NC(=O)CNC(=O)c1c[c]cc(F)c1 + [H] | 4.915 |
| fluoro | O=C(NCF)c1cccc(F)c1 | O=C(NCF)c1c[c]cc(F)c1 + [H] | 4.917 |
| trifluoromethyl | O=C(NCC(F)(F)F)c1cccc(F)c1 | O=C(NCC(F)(F)F)c1c[c]cc(F)c1 + [H] | 4.917 |
| chloro | O=C(NCCl)c1cccc(F)c1 | O=C(NCCl)c1c[c]cc(F)c1 + [H] | 4.917 |
| bromo | O=C(NCBr)c1cccc(F)c1 | O=C(NCBr)c1c[c]cc(F)c1 + [H] | 4.919 |
| nitro | O=C(NC[N+](=O)[O-])c1cccc(F)c1 | O=C(NC[N+](=O)[O-])c1c[c]cc(F)c1 + [H] | 4.920 |
| cyano | N#CCNC(=O)c1cccc(F)c1 | N#CCNC(=O)c1c[c]cc(F)c1 + [H] | 4.924 |
| methylsulfonyl | CS(=O)(=O)CNC(=O)c1cccc(F)c1 | CS(=O)(=O)CNC(=O)c1c[c]cc(F)c1 + [H] | 4.925 |